Conformers of FC[C@@H]1O[C@@H]1[C@@H]1CO1 (computed, gas phase, atoms numbered as in the SMILES, hydrogens last, ±0.1 kcal/mol)

conformer: shape | ΔE (kcal/mol)
1: F1-C2-C3-O4 -94°; O4-C5-C6-C7 29° | 0.00
2: F1-C2-C3-O4 164°; O4-C5-C6-C7 35° | 0.46
3: F1-C2-C3-O4 53°; O4-C5-C6-C7 175° | 1.45
4: F1-C2-C3-O4 163°; O4-C5-C6-C7 -128° | 1.58

15
FC[C@@H]1O[C@@H]1[C@@H]1CO1 conformer 1, 0.00 kcal/mol
F -1.4384 -2.8241 0.2341
C -0.6290 -1.8131 -0.2678
C 0.0528 -1.1413 0.8790
O -0.5700 0.0266 1.4305
C 0.6889 0.1769 0.7886
C 0.7425 1.0214 -0.4392
C -0.1960 2.1274 -0.6247
O -0.3192 0.9151 -1.3777
H -1.2442 -1.1132 -0.8224
H 0.1032 -2.2778 -0.9290
H 0.4306 -1.8274 1.6300
H 1.5152 0.3712 1.4669
H 1.7289 1.0986 -0.8843
H -0.9695 2.2685 0.1178
H 0.1041 2.9913 -1.2017

15
FC[C@@H]1O[C@@H]1[C@@H]1CO1 conformer 2, 0.46 kcal/mol
F -1.3279 -2.0834 -1.4003
C -1.2148 -0.6980 -1.3935
C -1.4462 -0.2233 0.0087
O -1.0294 1.1168 0.2923
C -0.3651 0.0471 0.9584
C 1.0910 -0.1289 0.6903
C 1.9471 1.0380 0.4771
O 1.5864 0.1757 -0.6061
H -0.2288 -0.4211 -1.7486
H -1.9813 -0.3004 -2.0577
H -2.4161 -0.4814 0.4211
H -0.6103 -0.0359 2.0137
H 1.5239 -1.0160 1.1399
H 2.9891 0.9968 0.7639
H 1.4823 2.0141 0.4408

15
FC[C@@H]1O[C@@H]1[C@@H]1CO1 conformer 3, 1.45 kcal/mol
F -0.4632 0.0365 2.0873
C 0.9017 -0.0128 1.8913
C 1.3052 0.4141 0.5142
O 0.8492 1.6743 0.0398
C 0.4383 0.4944 -0.6651
C -1.0132 0.1843 -0.6897
C -1.4858 -0.9397 -1.4958
O -1.6327 0.4007 -1.9625
H 1.2314 -1.0380 2.0635
H 1.3653 0.6434 2.6282
H 2.3618 0.2289 0.3329
H 0.9103 0.3768 -1.6362
H -1.5942 0.5101 0.1591
H -0.7682 -1.5360 -2.0468
H -2.4059 -1.4370 -1.2201

15
FC[C@@H]1O[C@@H]1[C@@H]1CO1 conformer 4, 1.58 kcal/mol
F 0.2265 -0.8293 -2.2045
C 0.0218 -1.4547 -0.9825
C 1.0537 -0.9770 -0.0097
O 0.7293 -1.2304 1.3578
C 0.7801 0.1279 0.9125
C -0.5169 0.8730 0.9319
C -1.0101 1.5881 -0.2466
O -0.3853 2.2873 0.8329
H -0.9799 -1.2144 -0.6323
H 0.1059 -2.5288 -1.1395
H 2.0836 -1.1839 -0.2783
H 1.6233 0.6918 1.2954
H -1.2284 0.5337 1.6766
H -2.0714 1.7711 -0.3531
H -0.4322 1.5455 -1.1607